**Computed vibrations of FC(F)[C@H]1Cc2cncnc2[C@@H](C(F)F)C1, C10H10F4N2 (isolated molecules, harmonic)**

Harmonic vibrations (cm^-1): 41, 66, 76, 85, 114, 129, 170, 226, 273, 280, 299, 368, 392, 420, 445, 490, 514, 529, 558, 611, 642, 659, 722, 765, 818, 868, 885, 932, 950, 958, 1009, 1050, 1071, 1106, 1114, 1126, 1144, 1149, 1161, 1170, 1189, 1209, 1216, 1263, 1276, 1278, 1295, 1335, 1343, 1358, 1385, 1394, 1399, 1410, 1422, 1440, 1453, 1481, 1493, 1511, 1610, 1626, 3016, 3035, 3040, 3050, 3079, 3097, 3124, 3150, 3158, 3196
Zero-point energy: 124.0 kcal/mol
Entropy at 298.15 K (vibrations below 60 cm^-1 counted as 60): 487.1 J/(mol K)
Rotational constants (GHz): 0.651, 0.413, 0.271